Calculated vibrations (gas phase, harmonic):

**C=CCOC/C=C\C(=C)C, C9H14O**

Vibrational wavenumbers, cm⁻¹: 23, 33, 65, 91, 162, 165, 189, 241, 292, 367, 377, 409, 440, 448, 558, 653, 664, 694, 797, 842, 920, 921, 946, 955, 965, 984, 1002, 1019, 1027, 1032, 1064, 1096, 1126, 1187, 1247, 1277, 1294, 1313, 1329, 1370, 1388, 1412, 1445, 1455, 1460, 1488, 1498, 1500, 1502, 1682, 1691, 1692, 3014, 3029, 3043, 3090, 3092, 3095, 3129, 3131, 3139, 3147, 3160, 3160, 3233, 3238
Zero-point energy: 130.8 kcal/mol
Entropy at 298.15 K (vibrations below 60 cm^-1 counted as 60): 445.1 J/(mol K)
Rotational constants (GHz): 1.747, 0.880, 0.705

**C=CCOC/C=C\C(C)(C)C, C10H18O**

Vibrational wavenumbers, cm⁻¹: 34, 48, 71, 100, 150, 162, 221, 240, 259, 277, 291, 298, 356, 372, 385, 404, 444, 454, 524, 651, 671, 722, 749, 910, 920, 948, 949, 951, 961, 962, 978, 998, 1022, 1035, 1048, 1056, 1085, 1128, 1186, 1233, 1249, 1258, 1290, 1313, 1315, 1329, 1368, 1387, 1400, 1402, 1426, 1442, 1462, 1484, 1491, 1493, 1497, 1498, 1510, 1513, 1524, 1692, 1697, 3009, 3025, 3027, 3033, 3040, 3087, 3090, 3098, 3102, 3104, 3108, 3122, 3127, 3128, 3140, 3153, 3160, 3234
Zero-point energy: 163.1 kcal/mol
Entropy at 298.15 K (vibrations below 60 cm^-1 counted as 60): 472.4 J/(mol K)
Rotational constants (GHz): 1.709, 0.614, 0.527

**C=CCOC/C=C/C(C)=O, C8H12O2**

Vibrational wavenumbers, cm⁻¹: 25, 48, 72, 105, 120, 135, 151, 225, 240, 294, 357, 415, 442, 561, 567, 632, 698, 792, 886, 929, 944, 953, 972, 999, 1007, 1026, 1043, 1054, 1073, 1156, 1190, 1201, 1269, 1298, 1312, 1316, 1335, 1387, 1397, 1426, 1463, 1473, 1484, 1498, 1505, 1694, 1694, 1758, 2970, 3001, 3008, 3040, 3093, 3109, 3142, 3162, 3164, 3164, 3197, 3236
Zero-point energy: 115.7 kcal/mol
Entropy at 298.15 K (vibrations below 60 cm^-1 counted as 60): 450.4 J/(mol K)
Rotational constants (GHz): 4.063, 0.446, 0.422

**C=CCOC/C=C/C(F)F, C7H10F2O**

Vibrational wavenumbers, cm⁻¹: 23, 54, 74, 101, 108, 143, 236, 282, 294, 360, 434, 444, 476, 604, 621, 703, 805, 924, 931, 952, 990, 1004, 1026, 1047, 1055, 1082, 1112, 1158, 1177, 1196, 1267, 1271, 1308, 1314, 1323, 1373, 1387, 1425, 1434, 1463, 1498, 1510, 1693, 1740, 2972, 3003, 3012, 3096, 3096, 3142, 3151, 3162, 3209, 3237
Zero-point energy: 100.8 kcal/mol
Entropy at 298.15 K (vibrations below 60 cm^-1 counted as 60): 439.0 J/(mol K)
Rotational constants (GHz): 3.890, 0.414, 0.408

**C=CCOC/C=C\C(N)=O, C7H11NO2**

Vibrational wavenumbers, cm⁻¹: 28, 38, 60, 96, 124, 142, 164, 254, 312, 340, 355, 426, 463, 526, 555, 655, 676, 737, 813, 866, 929, 951, 970, 974, 1010, 1026, 1048, 1054, 1102, 1146, 1189, 1234, 1252, 1302, 1315, 1318, 1383, 1390, 1461, 1468, 1489, 1498, 1627, 1694, 1695, 1752, 3001, 3016, 3054, 3092, 3143, 3162, 3165, 3185, 3237, 3616, 3757
Zero-point energy: 109.1 kcal/mol
Entropy at 298.15 K (vibrations below 60 cm^-1 counted as 60): 448.0 J/(mol K)
Rotational constants (GHz): 2.828, 0.567, 0.492

**C=CCOC/C=C/C=O, C7H10O2**

Vibrational wavenumbers, cm⁻¹: 24, 73, 110, 117, 140, 168, 283, 294, 308, 372, 446, 550, 617, 704, 776, 924, 931, 954, 1003, 1004, 1019, 1026, 1045, 1068, 1145, 1160, 1196, 1250, 1269, 1307, 1314, 1320, 1386, 1419, 1429, 1463, 1498, 1505, 1693, 1699, 1752, 2912, 2968, 3003, 3008, 3098, 3143, 3143, 3163, 3215, 3238
Zero-point energy: 98.1 kcal/mol
Entropy at 298.15 K (vibrations below 60 cm^-1 counted as 60): 415.3 J/(mol K)
Rotational constants (GHz): 5.748, 0.541, 0.525